Calculated reaction enthalpies from bond strengths (isolated molecules, 298.15 K, bond dissociation enthalpies in kJ/mol, ±3 kJ/mol):

CS(=O)(=O)c1cc2ccccc2cc1Sc1cnncc1CN + N (ammonia) → NN (hydrazine) + Cc1cnncc1Sc1cc2ccccc2cc1S(C)(=O)=O
Broken: N-C in CS(=O)(=O)c1cc2ccccc2cc1Sc1cnncc1CN 313, N-H in N (ammonia) 449
Formed: N-N in NN (hydrazine) 274, C-H in Cc1cnncc1Sc1cc2ccccc2cc1S(C)(=O)=O 379
ΔH = 762 - 653 = 109 kJ/mol